Conformers (calculated, isolated molecules, atoms numbered as in the SMILES, hydrogens last, ±0.4 kJ/mol):

CC(=O)NC[Si](C)(C)c1cc(Br)c(C)c(NO)c1C(F)F

conformer: shape | ΔE (kJ/mol)
- 1: C1-C2-N4-C5 178°; C2-N4-C5-Si6 80°; N4-C5-Si6-C7 88°; C5-Si6-C9-C10 -117°; C13-C15-N16-O17 67° | 0.00
- 2: C1-C2-N4-C5 178°; C2-N4-C5-Si6 -125°; N4-C5-Si6-C7 -177°; C5-Si6-C9-C10 11°; C13-C15-N16-O17 -84° | 5.46
- 3: C1-C2-N4-C5 -178°; C2-N4-C5-Si6 93°; N4-C5-Si6-C7 -69°; C5-Si6-C9-C10 -133°; C13-C15-N16-O17 -61° | 6.31
- 4: C1-C2-N4-C5 -169°; C2-N4-C5-Si6 61°; N4-C5-Si6-C7 135°; C5-Si6-C9-C10 -113°; C13-C15-N16-O17 -141° | 6.90
- 5: C1-C2-N4-C5 -180°; C2-N4-C5-Si6 -94°; N4-C5-Si6-C7 59°; C5-Si6-C9-C10 -105°; C13-C15-N16-O17 -81° | 12.10

NCCC#CF

- 1: H7-N1-C2-C3 -58°; N1-C2-C3-C4 60° | 0.00
- 2: H7-N1-C2-C3 180°; N1-C2-C3-C4 64° | 0.10
- 3: H7-N1-C2-C3 59°; N1-C2-C3-C4 -180° | 2.36
- 4: H7-N1-C2-C3 -68°; N1-C2-C3-C4 -63° | 7.33

CC(=O)N[C@]1(C)CC[C@H]2CC[C@H](C=O)[C@]23CCSC[C@@H]31

- 1: C1-C2-N4-C5 -174°; C2-N4-C5-C6 60°; C11-C12-C13-O14 -94°; N4 on C5 axial; C6 on C5 equatorial; C10 on C9 axial; C12 on C15 equatorial; C16 on C15 axial; C19 on C20 equatorial; C12 on C15 axial; C9 on C15 equatorial; C5 on C20 axial | 0.00
- 2: C1-C2-N4-C5 -175°; C2-N4-C5-C6 61°; C11-C12-C13-O14 -95°; N4 on C5 axial; C6 on C5 equatorial; C10 on C9 axial; C12 on C15 equatorial; C16 on C15 axial; C19 on C20 equatorial; C12 on C15 axial; C9 on C15 equatorial; C5 on C20 axial | 0.14
- 3: C1-C2-N4-C5 -179°; C2-N4-C5-C6 64°; C11-C12-C13-O14 122° | 14.08
- 4: C1-C2-N4-C5 -175°; C2-N4-C5-C6 -40°; C11-C12-C13-O14 129°; N4 on C5 axial; C6 on C5 equatorial; C10 on C9 axial; C12 on C15 equatorial; C16 on C15 axial; C19 on C20 equatorial; C12 on C15 axial; C9 on C15 equatorial; C5 on C20 axial | 15.52
- 5: C1-C2-N4-C5 -176°; C2-N4-C5-C6 -40°; C11-C12-C13-O14 -91°; N4 on C5 axial; C6 on C5 equatorial; C10 on C9 axial; C12 on C15 equatorial; C16 on C15 axial; C19 on C20 equatorial; C12 on C15 axial; C9 on C15 equatorial; C5 on C20 axial | 18.51

CC(=O)N[C@]1(C)CC[C@H]2CC[C@H](C=O)[C@@]23CCSC[C@H]31

- 1: C1-C2-N4-C5 179°; C2-N4-C5-C6 175°; C11-C12-C13-O14 131°; N4 on C5 equatorial; C6 on C5 axial; C10 on C9 equatorial; C12 on C15 equatorial; C16 on C15 axial; C19 on C20 equatorial; C12 on C15 axial; C9 on C15 equatorial; C5 on C20 axial | 0.00
- 2: C1-C2-N4-C5 178°; C2-N4-C5-C6 66°; C11-C12-C13-O14 -108°; hydrogen bond N4-H···O14 2.04 Å | 3.74
- 3: C1-C2-N4-C5 -174°; C2-N4-C5-C6 -66°; C11-C12-C13-O14 -22° | 9.92
- 4: C1-C2-N4-C5 178°; C2-N4-C5-C6 60°; C11-C12-C13-O14 -18°; N4 on C5 equatorial; C6 on C5 axial; C10 on C9 equatorial; C12 on C15 equatorial; C16 on C15 axial; C19 on C20 equatorial; C12 on C15 axial; C9 on C15 equatorial; C5 on C20 axial | 11.77

CC(=O)N[C@]1(C)CC[C@H]2CC[C@@H](C=O)[C@]23CCSC[C@H]31

- 1: C1-C2-N4-C5 -176°; C2-N4-C5-C6 58°; C11-C12-C13-O14 -133° | 0.00
- 2: C1-C2-N4-C5 -176°; C2-N4-C5-C6 175°; C11-C12-C13-O14 8° | 0.73
- 3: C1-C2-N4-C5 -179°; C2-N4-C5-C6 58°; C11-C12-C13-O14 -130° | 1.67
- 4: C1-C2-N4-C5 -179°; C2-N4-C5-C6 176°; C11-C12-C13-O14 -141° | 5.73
- 5: C1-C2-N4-C5 176°; C2-N4-C5-C6 -40°; C11-C12-C13-O14 3° | 11.64

COCOC(=O)[C@H](C)O

- 1: C1-O2-C3-O4 75°; O2-C3-O4-C5 -101°; C3-O4-C5-O6 -1°; O4-C5-C7-C8 -60°; C5-C7-O9-H19 -1°; hydrogen bond O9-H···O6 2.05 Å | 0.00
- 2: C1-O2-C3-O4 71°; O2-C3-O4-C5 -175°; C3-O4-C5-O6 -1°; O4-C5-C7-C8 -58°; C5-C7-O9-H19 -3°; hydrogen bond O9-H···O6 2.05 Å | 2.30
- 3: C1-O2-C3-O4 -71°; O2-C3-O4-C5 178°; C3-O4-C5-O6 0°; O4-C5-C7-C8 -63°; C5-C7-O9-H19 4°; hydrogen bond O9-H···O6 2.05 Å | 2.31
- 4: C1-O2-C3-O4 -71°; O2-C3-O4-C5 -176°; C3-O4-C5-O6 0°; O4-C5-C7-C8 -59°; C5-C7-O9-H19 -2°; hydrogen bond O9-H···O6 2.05 Å | 2.36
- 5: C1-O2-C3-O4 76°; O2-C3-O4-C5 -102°; C3-O4-C5-O6 -1°; O4-C5-C7-C8 145°; C5-C7-O9-H19 -37° | 9.16